Calculated conformers (gas phase, atoms numbered as in the SMILES, hydrogens last, ±0.4 kJ/mol):

C=CO[C@@H](/C=C\OC(C)=O)[C@@H]1CO1:

| conformer | shape | energy above the lowest (kJ/mol) |
| --- | --- | --- |
| 1 | C1-C2-O3-C4 1°; C2-O3-C4-C5 77°; O3-C4-C5-C6 -127°; C5-C6-O7-C8 179°; C6-O7-C8-C9 -179° | 0.0 |
| 2 | C1-C2-O3-C4 -1°; C2-O3-C4-C5 75°; O3-C4-C5-C6 -152°; C5-C6-O7-C8 -171°; C6-O7-C8-C9 178° | 0.3 |
| 3 | C1-C2-O3-C4 176°; C2-O3-C4-C5 169°; O3-C4-C5-C6 -145°; C5-C6-O7-C8 176°; C6-O7-C8-C9 -179° | 3.4 |
| 4 | C1-C2-O3-C4 -180°; C2-O3-C4-C5 70°; O3-C4-C5-C6 -127°; C5-C6-O7-C8 179°; C6-O7-C8-C9 -180° | 5.5 |
| 5 | C1-C2-O3-C4 -170°; C2-O3-C4-C5 71°; O3-C4-C5-C6 -145°; C5-C6-O7-C8 -178°; C6-O7-C8-C9 178° | 6.7 |

C=CO[C@@H](/C=C\OC(C)=O)[C@H]1CO1:

| conformer | shape | energy above the lowest (kJ/mol) |
| --- | --- | --- |
| 1 | C1-C2-O3-C4 2°; C2-O3-C4-C5 157°; O3-C4-C5-C6 -131°; C5-C6-O7-C8 176°; C6-O7-C8-C9 -179° | 0.0 |
| 2 | C1-C2-O3-C4 -168°; C2-O3-C4-C5 70°; O3-C4-C5-C6 -113°; C5-C6-O7-C8 -178°; C6-O7-C8-C9 -179° | 0.5 |
| 3 | C1-C2-O3-C4 -165°; C2-O3-C4-C5 75°; O3-C4-C5-C6 -126°; C5-C6-O7-C8 177°; C6-O7-C8-C9 179° | 3.2 |
| 4 | C1-C2-O3-C4 0°; C2-O3-C4-C5 158°; O3-C4-C5-C6 -138°; C5-C6-O7-C8 -180°; C6-O7-C8-C9 178° | 3.3 |
| 5 | C1-C2-O3-C4 171°; C2-O3-C4-C5 -64°; O3-C4-C5-C6 -107°; C5-C6-O7-C8 179°; C6-O7-C8-C9 -179° | 4.1 |